Computed electron affinities of radicals (gas phase, 298.15 K, ±0.5 kcal/mol):

radical: anion, electron affinity (kcal/mol)
O=C[C]1CC2CCCSC2CCO1: O=C[C-]1CC2CCCSC2CCO1, 36.8
O=C[C]1CC2SCOC12: O=C[C-]1CC2SCOC12, 52.2